**Torsional energies, calculated (gas phase, the rest relaxed at each angle, atoms numbered as in the SMILES, hydrogens last, from a machine-learned potential, ±0.1 kcal/mol)**

**CC[C@@H](Br)SC**

{"c1_c2_c3_br4_angle_degrees": -120, "relative_energy_kcal_per_mol": 6.8}
{"c1_c2_c3_br4_angle_degrees": -60, "relative_energy_kcal_per_mol": 2.4}
{"c1_c2_c3_br4_angle_degrees": 0, "relative_energy_kcal_per_mol": 5.5}
{"c1_c2_c3_br4_angle_degrees": 60, "relative_energy_kcal_per_mol": 0.2}
{"c1_c2_c3_br4_angle_degrees": 120, "relative_energy_kcal_per_mol": 3.6}
{"c1_c2_c3_br4_angle_degrees": 180, "relative_energy_kcal_per_mol": 0.0}

**C=Cn1cccc1**

{"c1_c2_n3_c4_angle_degrees": -120, "relative_energy_kcal_per_mol": 2.9}
{"c1_c2_n3_c4_angle_degrees": -60, "relative_energy_kcal_per_mol": 3.0}
{"c1_c2_n3_c4_angle_degrees": 0, "relative_energy_kcal_per_mol": 0.0}
{"c1_c2_n3_c4_angle_degrees": 60, "relative_energy_kcal_per_mol": 3.0}
{"c1_c2_n3_c4_angle_degrees": 120, "relative_energy_kcal_per_mol": 2.9}
{"c1_c2_n3_c4_angle_degrees": 180, "relative_energy_kcal_per_mol": 0.0}